## Computed conformers of C(=C\[C@@H]1CCc2cnoc21)/c1ccccn1 (gas phase, atoms numbered as in the SMILES, hydrogens last, machine-learned potential, ±0.1 kcal/mol)

{"conformer": "1", "shape": "C1-C2-C3-C4 116°; C2-C1-C11-C12 -179°", "energy_above_the_lowest_kcal_per_mol": 0.00}
{"conformer": "2", "shape": "C1-C2-C3-C4 -124°; C2-C1-C11-C12 177°", "energy_above_the_lowest_kcal_per_mol": 0.16}
{"conformer": "3", "shape": "C1-C2-C3-C4 -118°; C2-C1-C11-C12 15°", "energy_above_the_lowest_kcal_per_mol": 0.87}
{"conformer": "4", "shape": "C1-C2-C3-C4 -16°; C2-C1-C11-C12 -179°", "energy_above_the_lowest_kcal_per_mol": 1.52}
{"conformer": "5", "shape": "C1-C2-C3-C4 118°; C2-C1-C11-C12 17°", "energy_above_the_lowest_kcal_per_mol": 1.99}